Reaction enthalpies from bond strengths, computed (isolated molecules, 298.15 K, bond dissociation enthalpies in kJ/mol, ±1.9 kJ/mol):

CC(C)c1nccc(C(=O)O)n1 + CCl → C + CC(C)(Cl)c1nccc(C(=O)O)n1; broken H-C in CC(C)c1nccc(C(=O)O)n1 358.9, C-Cl in CCl 349.7; formed H-C in C 438.0, C-Cl in CC(C)(Cl)c1nccc(C(=O)O)n1 292.7; ΔH 708.6 - 730.7 = -22.1 kJ/mol

OCC=CF + O → OC=CCO + F; broken C-F in OCC=CF 518.1, O-H in O 496.4; formed C-O in OC=CCO 467.5, F-H in F 570.3; ΔH 1014.5 - 1037.8 = -23.3 kJ/mol

CC(C)C1=CC1 + CCl → C + CC(C)(Cl)C1=CC1; broken H-C in CC(C)C1=CC1 339.1, C-Cl in CCl 349.7; formed H-C in C 438.0, C-Cl in CC(C)(Cl)C1=CC1 281.3; ΔH 688.8 - 719.3 = -30.5 kJ/mol